# Bonds broken and formed, calculated (isolated molecules, 298.15 K, bond dissociation enthalpies in kcal/mol, from a machine-learned potential, ±0.5 kcal/mol)

C#CCSC(=O)CCC + C -> C#CC + CCCC(=O)SC; broken C-C in C#CCSC(=O)CCC 116.7, C-H in C 104.7; formed C-C in C#CC 126.2, C-H in CCCC(=O)SC 95.5; ΔH 221.4 - 221.7 = -0.3 kcal/mol